Effects of one substituent, calculated (gas phase, 298.15 K, machine-learned potential, ±2 kJ/mol):

Deprotonation enthalpy:

substituent: molecule | product | deprotonation enthalpy (kJ/mol)
methylsulfonyl: CS(=O)(=O)C1CCN(C=O)C(=O)C1 | CS(=O)(=O)[C-]1CCN(C=O)C(=O)C1 | 1481
acetyl: CC(=O)C1CCN(C=O)C(=O)C1 | CC(=O)[C-]1CCN(C=O)C(=O)C1 | 1477
carbamoyl: NC(=O)C1CCN(C=O)C(=O)C1 | NC(=O)[C-]1CCN(C=O)C(=O)C1 | 1507
nitro: O=CN1CCC([N+](=O)[O-])CC1=O | O=CN1CC[C-]([N+](=O)[O-])CC1=O | 1430
methoxycarbonyl: COC(=O)C1CCN(C=O)C(=O)C1 | COC(=O)[C-]1CCN(C=O)C(=O)C1 | 1491
formyl: O=CC1CCN(C=O)C(=O)C1 | O=C[C-]1CCN(C=O)C(=O)C1 | 1457
cyano: N#CC1CCN(C=O)C(=O)C1 | N#C[C-]1CCN(C=O)C(=O)C1 | 1495
carboxy: O=CN1CCC(C(=O)O)CC1=O | O=CN1CC[C-](C(=O)O)CC1=O | 1477

Hydrogenation of the C#C bond to C=C with [H][H]:

substituent: molecule | product | reaction enthalpy (kJ/mol)
vinyl: C=CCC#CCC(=O)O | C=CCC=CCC(=O)O | -168
bromo: O=C(O)CC#CCBr | O=C(O)CC=CCBr | -183
carboxy: O=C(O)CC#CCC(=O)O | O=C(O)CC=CCC(=O)O | -175
ethyl: CCCC#CCC(=O)O | CCCC=CCC(=O)O | -168
methylsulfonyl: CS(=O)(=O)CC#CCC(=O)O | CS(=O)(=O)CC=CCC(=O)O | -179
acetoxy: CC(=O)OCC#CCC(=O)O | CC(=O)OCC=CCC(=O)O | -180
methoxycarbonyl: COC(=O)CC#CCC(=O)O | COC(=O)CC=CCC(=O)O | -173
tert-butyl: CC(C)(C)CC#CCC(=O)O | CC(C)(C)CC=CCC(=O)O | -164
formyl: O=CCC#CCC(=O)O | O=CCC=CCC(=O)O | -173
methoxy: COCC#CCC(=O)O | COCC=CCC(=O)O | -177
carbamoyl: NC(=O)CC#CCC(=O)O | NC(=O)CC=CCC(=O)O | -166
cyclopropyl: O=C(O)CC#CCC1CC1 | O=C(O)CC=CCC1CC1 | -169

Proton affinity:

substituent: molecule | product | proton affinity (kJ/mol)
4-chlorophenyl: Clc1ccc(-c2ncccc2C2CCC2)cc1 | Clc1ccc(-c2[nH+]cccc2C2CCC2)cc1 | 967
2-thienyl: c1csc(-c2ncccc2C2CCC2)c1 | c1csc(-c2[nH+]cccc2C2CCC2)c1 | 970
4-pyridyl: c1cnc(-c2ccncc2)c(C2CCC2)c1 | c1c[nH+]c(-c2ccncc2)c(C2CCC2)c1 | 954
cyclobutyl: c1cnc(C2CCC2)c(C2CCC2)c1 | c1c[nH+]c(C2CCC2)c(C2CCC2)c1 | 982
chloromethyl: ClCc1ncccc1C1CCC1 | ClCc1[nH+]cccc1C1CCC1 | 955
H: c1cncc(C2CCC2)c1 | c1c[nH+]cc(C2CCC2)c1 | 952